# Computed geometry (gas phase, Å, at the energy minimum)

11
C4H3ClN2O
H -0.7606 0.6297 -2.6067
Cl -2.2300 -0.4236 2.3881
C 0.9535 -0.1182 0.3045
N 0.2699 -0.3461 1.4667
N -1.2741 0.0833 -0.0668
O 1.2587 0.5159 -2.5827
H 2.0242 -0.1590 0.2329
C 0.1725 0.4546 -2.0496
C -0.0121 0.1452 -0.6318
H 0.6526 -0.5708 2.3675
C -1.0547 -0.2110 1.1780

Structure: O=Cc1c[nH]c(Cl)n1

52
C15H28N6O2S
C 2.6282 -1.8652 -1.0884
H -2.6377 -3.2528 1.5600
H -1.9703 1.2637 -0.9777
H -1.5924 -1.0157 -2.7013
C 1.4975 -1.3975 -0.1988
H -1.6127 0.9510 -5.3095
H -2.8698 -0.7600 -0.7823
N 0.3306 -1.1885 -0.8714
C 0.9015 1.8384 2.9436
C -0.9675 0.8692 -1.1835
H 3.2392 -2.5706 -0.5334
C 1.0188 2.1427 1.5734
O -0.9731 -0.5365 -3.2863
C -1.2829 -1.7268 1.7264
O 1.6698 -1.2347 0.9986
H -1.2733 -3.1545 -0.4919
C -0.0437 2.5952 0.6177
C -0.8172 0.7655 -2.7329
C 2.2122 -1.0369 4.5015
N -2.0319 -1.2996 -0.9812
C -2.1871 -2.5777 -0.3038
N -1.6762 1.7568 -3.3278
H 1.1296 -1.1048 4.5640
H -3.0292 -3.1045 -0.7489
S 2.7483 0.6716 4.7940
C 2.1503 1.3833 3.3190
H -1.0210 2.4221 1.0689
H 2.2842 -2.3197 -2.0150
N 2.9230 1.4738 2.2120
H -1.9047 0.2562 1.2368
H -0.4784 2.2611 -4.9541
H -0.3775 -2.3384 1.6515
H 3.2437 -0.9995 -1.3326
H -2.1892 2.6249 -5.1537
H -2.6402 1.5181 -3.1289
C -0.8875 -0.4971 -0.4574
H 3.8776 1.1746 2.1284
H 2.6637 -1.6438 5.2833
N 2.2611 1.9221 1.1400
H -0.0165 2.7078 -1.5248
C -1.0340 -0.3807 1.0599
C -1.4860 1.8907 -4.7671
H 0.0278 1.9017 3.5682
H 0.3673 -1.3141 -1.8736
H -0.1616 0.0791 1.5040
H -1.4918 -1.5657 2.7838
C 0.0649 1.9289 -0.7668
H 0.0423 3.6754 0.4892
H 1.0644 1.5027 -0.8696
H 2.5455 -1.3723 3.5233
H 0.2056 1.0488 -2.9941
N -2.4439 -2.3678 1.1095

Structure: CN[C@H](O)[C@H](CCc1cc(SC)[nH]n1)[C@@]1(NC(C)=O)CCNCN1

30
C14H13NO2
H 3.7325 1.3051 3.5953
H -5.4352 -2.2859 -0.9074
H -1.2305 -0.0236 1.5274
H -3.6041 -0.6117 1.6926
C -1.0300 -0.5964 -0.5332
C 2.6283 -0.6752 -1.4725
H -1.2071 -1.2616 -2.5679
C 2.7262 2.0910 2.2353
C -3.7594 -1.2932 -0.3383
C -3.0607 -1.4729 -1.5335
C 1.2838 -1.0099 -1.3949
N -5.1233 -1.5812 -0.2607
C -3.0798 -0.7569 0.7567
C 3.1190 0.4282 -0.7815
O 1.7852 2.2854 2.9591
C -1.7198 -1.1306 -1.6242
H 3.3005 -1.2828 -2.0621
H 0.9178 -1.8873 -1.9104
O 3.8700 1.5200 2.6639
C 0.4005 -0.2411 -0.6294
H 2.1323 3.2638 0.5917
H -5.4545 -1.7673 0.6709
H 3.7876 2.6299 0.4650
C 2.2556 1.2057 -0.0161
H 4.1692 0.6820 -0.8339
C 2.7676 2.3975 0.7612
H 0.2379 1.4866 0.6374
C -1.7394 -0.4159 0.6570
C 0.9058 0.8681 0.0511
H -3.5761 -1.8697 -2.3987

Structure: Nc1ccc(-c2cccc(CC(=O)O)c2)cc1